# Enthalpies of isomers of C8H8FNO3, calculated (isolated molecules, 298.15 K, from a machine-learned potential, ±0.6 kcal/mol)

isomer                  ΔH relative to the lowest isomer listed (kcal/mol)
O=C(O)N(CO)c1ccc(F)cc1  0.0
CC(=O)Oc1cc(F)cc(CO)n1  11.3
COC(=O)c1cncc(F)c1CO    20.3
C#Cc1nc(F)c(C(OC)OC)o1  93.9